# Computed electron affinities of radicals (isolated molecules, 298.15 K, ±2 kJ/mol)

radical                    anion                       electron affinity (kJ/mol)
CCc1nc2ccc(C[NH])cc2[nH]1  CCc1nc2ccc(C[NH-])cc2[nH]1  103.0
CCC1=Nc2ccc(CN)cc2[N]1     CCc1nc2ccc(CN)cc2[n-]1      300.5